**Calculated reaction enthalpies from bond strengths (gas phase, 298.15 K, bond dissociation enthalpies in kJ/mol, from a machine-learned potential, ±2 kJ/mol)**

C=CC(C)CCC + chlorine (ClCl) → C=CC(C)Cl + CCCCl
Broken: C-C in C=CC(C)CCC 307.3, Cl-Cl in chlorine (ClCl) 242.0
Formed: C-Cl in C=CC(C)Cl 293.1, C-Cl in CCCCl 356.2
ΔH = 549.3 - 649.3 = -100.0 kJ/mol

O=C(NC[N+](=O)[O-])OC[N+](=O)[O-] + chlorine (ClCl) → hydrogen chloride (Cl) + O=C(NC(Cl)[N+](=O)[O-])OC[N+](=O)[O-]
Broken: H-C in O=C(NC[N+](=O)[O-])OC[N+](=O)[O-] 377.6, Cl-Cl in chlorine (ClCl) 242.0
Formed: H-Cl in hydrogen chloride (Cl) 431.1, C-Cl in O=C(NC(Cl)[N+](=O)[O-])OC[N+](=O)[O-] 282.5
ΔH = 619.6 - 713.6 = -94.0 kJ/mol

OOCCOC(F)(F)F + chloromethane (CCl) → methyl hydroperoxide (COO) + FC(F)(F)OCCCl
Broken: O-C in OOCCOC(F)(F)F 293.2, C-Cl in chloromethane (CCl) 349.7
Formed: O-C in methyl hydroperoxide (COO) 284.6, C-Cl in FC(F)(F)OCCCl 350.9
ΔH = 642.9 - 635.5 = 7.4 kJ/mol